Calculated bonds broken and formed (gas phase, 298.15 K, bond dissociation enthalpies in kJ/mol, ±2 kJ/mol)

COC(=O)c1c(Br)n[nH]c1C=O + water, O → O=Cc1[nH]nc(Br)c1C(=O)O + methanol, CO
Broken: C-O in COC(=O)c1c(Br)n[nH]c1C=O 422.6, O-H in water, O 496.4
Formed: C-O in O=Cc1[nH]nc(Br)c1C(=O)O 457.8, O-H in methanol, CO 438.1
ΔH = 919.0 - 895.9 = 23.1 kJ/mol

CCB(C)C + hydrogen sulfide, S → CB(C)CS + methane, C
Broken: C-C in CCB(C)C 342.1, S-H in hydrogen sulfide, S 380.5
Formed: C-S in CB(C)CS 292.5, C-H in methane, C 438.0
ΔH = 722.6 - 730.5 = -7.9 kJ/mol